Distorted molecules, calculated positions (Å), displacements from the relaxed shape (Å), forces (kcal/mol/Å, ±0.2) and work on the way back, half of force times distance (kcal/mol). Atoms in the order of the SMILES, hydrogens last

# CC(=O)O[C@H]1C=C[C@H](O)C=C1

| atom | x (Å) | y (Å) | z (Å) | dx (Å) | dy (Å) | dz (Å) | Fx (kcal/mol/Å) | Fy (kcal/mol/Å) | Fz (kcal/mol/Å) | work (kcal/mol) |
| --- | --- | --- | --- | --- | --- | --- | --- | --- | --- | --- |
| C1 | 1.088 | 3.369 | 0.810 | -0.178 | -0.026 | 0.028 | 305.1 | -7.7 | -135.8 | 29.0 |
| C2 | 1.496 | 1.933 | 0.641 | 0.002 | 0.002 | 0.088 | -112.7 | 19.8 | -40.5 | 1.9 |
| O3 | 2.385 | 1.317 | 1.009 | -0.096 | -0.002 | 0.136 | 112.4 | -42.0 | 52.2 | 1.8 |
| O4 | 0.537 | 1.272 | -0.093 | 0.099 | -0.102 | -0.022 | -52.7 | 228.2 | 19.7 | 14.5 |
| C5 | 0.437 | 0.053 | -0.272 | -0.118 | 0.101 | 0.081 | 71.8 | -201.8 | -115.2 | 19.1 |
| C6 | 0.164 | -0.807 | 0.885 | -0.076 | 0.033 | 0.011 | 75.3 | 25.4 | 32.6 | 2.3 |
| C7 | -0.768 | -1.710 | 0.814 | 0.003 | -0.002 | -0.120 | 0.0 | -36.1 | 131.7 | 7.9 |
| C8 | -1.688 | -1.766 | -0.215 | 0.004 | 0.227 | -0.006 | -139.6 | -160.8 | 67.8 | 18.7 |
| O9 | -1.793 | -3.476 | -0.577 | -0.067 | -0.085 | -0.077 | 66.8 | 54.1 | 0.7 | 4.6 |
| C10 | -1.445 | -1.233 | -1.403 | -0.084 | -0.033 | 0.032 | -45.7 | 30.3 | -155.1 | 1.1 |
| C11 | -0.550 | -0.353 | -1.605 | -0.193 | -0.028 | -0.106 | 119.1 | 63.7 | 117.5 | 18.6 |
| H12 | 2.131 | 3.841 | 1.317 | 0.014 | 0.027 | 0.012 | -71.8 | -21.8 | -23.8 | 0.9 |
| H13 | 1.107 | 3.825 | -0.237 | -0.019 | -0.072 | -0.064 | -9.8 | -12.8 | 32.7 | 0.5 |
| H14 | 0.337 | 3.561 | 1.280 | -0.021 | 0.025 | -0.084 | -199.7 | 43.6 | 124.2 | 2.6 |
| H15 | 1.668 | -0.220 | -0.661 | 0.075 | 0.006 | -0.020 | -68.3 | -10.6 | 16.0 | 2.8 |
| H16 | 0.928 | -0.748 | 1.762 | 0.040 | -0.066 | 0.037 | -38.4 | -1.1 | -35.6 | 1.4 |
| H17 | -0.940 | -2.305 | 1.817 | 0.014 | -0.033 | -0.023 | 1.8 | 18.8 | -56.9 | -0.4 |
| H18 | -2.791 | -1.797 | 0.104 | -0.074 | -0.032 | 0.011 | 36.9 | 13.0 | -6.0 | 1.6 |
| H19 | -0.794 | -3.529 | -0.776 | 0.041 | 0.123 | -0.026 | -51.4 | -11.0 | 6.8 | 1.8 |
| H20 | -2.068 | -1.392 | -2.301 | -0.086 | -0.006 | 0.000 | -2.4 | -13.8 | 20.7 | -0.1 |
| H21 | -0.214 | 0.186 | -2.405 | -0.051 | -0.038 | 0.006 | 3.3 | 22.6 | -53.5 | 0.7 |

Sum of the work: 131.0 kcal/mol. Energy above the relaxed shape: 134.7 kcal/mol

# C=C[C@@H](COC)C[C@@H](Br)C=C

| atom | x (Å) | y (Å) | z (Å) | dx (Å) | dy (Å) | dz (Å) | Fx (kcal/mol/Å) | Fy (kcal/mol/Å) | Fz (kcal/mol/Å) | work (kcal/mol) |
| --- | --- | --- | --- | --- | --- | --- | --- | --- | --- | --- |
| C1 | -0.344 | -2.876 | 0.145 | 0.074 | -0.032 | 0.100 | -150.7 | -43.4 | -84.6 | 9.1 |
| C2 | -0.054 | -1.742 | 0.626 | -0.101 | -0.069 | 0.146 | 105.3 | 108.2 | 25.0 | 7.2 |
| C3 | -0.817 | -0.436 | 0.552 | -0.075 | -0.038 | 0.093 | 77.4 | -21.8 | -144.1 | 9.2 |
| C4 | -0.815 | 0.237 | 1.745 | 0.001 | 0.013 | -0.098 | 24.6 | -92.6 | 152.7 | 8.1 |
| O5 | 0.417 | 0.600 | 2.241 | -0.065 | 0.005 | -0.015 | 68.5 | 4.9 | -23.9 | 2.0 |
| C6 | 0.532 | 1.147 | 3.509 | 0.059 | -0.002 | -0.042 | -73.2 | -34.3 | 61.0 | 3.4 |
| C7 | -0.230 | 0.649 | -0.546 | -0.076 | 0.045 | -0.009 | 73.0 | -105.6 | -29.1 | 5.0 |
| C8 | -0.371 | 0.059 | -2.065 | -0.214 | -0.074 | -0.086 | 201.0 | 12.3 | 28.7 | 23.2 |
| Br9 | -2.049 | -0.079 | -2.572 | -0.029 | 0.041 | 0.019 | -81.1 | -14.6 | -28.5 | -0.6 |
| C10 | 0.587 | 1.097 | -3.099 | 0.089 | 0.002 | -0.195 | -271.7 | 71.1 | 211.6 | 32.7 |
| C11 | 1.511 | 0.615 | -3.677 | -0.012 | -0.152 | 0.011 | 147.6 | 321.2 | -115.0 | 25.9 |
| H12 | 0.174 | -3.789 | 0.119 | -0.014 | -0.051 | 0.042 | 14.5 | -16.8 | 0.2 | -0.3 |
| H13 | -1.548 | -2.804 | -0.465 | -0.128 | 0.129 | -0.110 | 81.9 | -21.0 | 43.0 | 9.0 |
| H14 | 1.057 | -1.578 | 0.922 | 0.000 | 0.026 | 0.050 | -43.7 | -7.7 | 4.4 | 0.0 |
| H15 | -1.697 | -0.599 | 0.011 | 0.070 | 0.029 | -0.146 | -51.2 | -10.6 | 12.4 | 2.9 |
| H16 | -1.268 | -0.467 | 2.489 | -0.024 | 0.025 | -0.065 | 2.3 | 5.6 | 2.6 | 0.0 |
| H17 | -1.435 | 0.954 | 1.730 | 0.030 | -0.156 | -0.092 | -101.9 | 138.3 | -2.9 | 12.2 |
| H18 | 1.525 | 1.488 | 3.834 | 0.031 | 0.058 | 0.041 | -5.4 | -12.2 | -19.0 | 0.8 |
| H19 | -0.185 | 1.982 | 3.602 | -0.020 | -0.055 | 0.007 | 9.0 | 0.6 | 2.0 | 0.1 |
| H20 | 0.085 | 0.335 | 4.357 | -0.029 | -0.089 | 0.069 | 31.4 | 42.7 | -45.5 | 3.9 |
| H21 | 0.878 | 0.833 | -0.310 | -0.007 | 0.029 | -0.043 | -35.9 | -4.5 | -12.5 | -0.3 |
| H22 | -0.741 | 1.532 | -0.550 | -0.049 | -0.020 | -0.082 | -36.6 | 53.7 | 12.0 | 0.1 |
| H23 | 0.417 | -0.924 | -2.115 | 0.135 | -0.067 | -0.045 | -67.7 | 45.9 | 3.4 | 6.2 |
| H24 | 0.173 | 2.125 | -2.849 | 0.062 | 0.017 | 0.047 | 28.7 | -25.1 | -24.6 | -0.1 |
| H25 | 2.136 | 1.500 | -4.332 | 0.138 | 0.003 | -0.006 | -28.0 | -62.1 | 37.7 | 2.1 |
| H26 | 1.706 | -0.199 | -3.876 | -0.203 | 0.045 | -0.166 | 81.9 | -332.0 | -66.9 | 10.2 |

Sum of the work: 172.0 kcal/mol. Energy above the relaxed shape: 177.7 kcal/mol